Computed isomers (gas phase, 298.15 K, ±2 kJ/mol)

**C14H12O4**

isomer,relative enthalpy (kJ/mol)
O=C(Cc1ccccc1)OC(=O)Cc1ccco1,167
CC(=O)Oc1ccc2cccc(OC(C)=O)c2c1,72
O=C(O)C[C@@H](C(=O)O)c1cccc2ccccc12,0

**C5H8O4**

isomer,relative enthalpy (kJ/mol)
C=CCOC(=O)OCO,45
CC(=O)COCC(=O)O,19
COC(=O)OCC(C)=O,0